Calculated tautomeric equilibria (isolated molecules, 298.15 K, ±0.018 eV):

tautomer A,tautomer B,ΔH (A to B) (eV),ΔG (A to B) (eV)
NCN=C(O)NCN,NCNC(=O)NCN,-0.582,-0.587
OC1=NC(C2CO2)CC1,O=C1CCC(C2CO2)N1,-0.470,-0.483
OC1=CCC(C2CO2)N1,O=C1CCC(C2CO2)N1,-1.119,-1.132
C#CC=C1N=CC=CN1,C#CCc1ncccn1,-0.526,-0.533
CC(O)=NCS(C)(=O)=O,CC(=O)NCS(C)(=O)=O,-0.485,-0.544
C=C(O)NCS(C)(=O)=O,CC(=O)NCS(C)(=O)=O,-1.099,-1.142